A distorted molecule: calculated positions (bohr) and forces (hartree/bohr, ±0.00018); atoms in the order of the SMILES, hydrogens last

## C=Cc1cccc(CSC)c1

Energy above the relaxed shape: 0.0516 hartree

23
positions, forces
C 2.370 -3.370 5.094 -0.0007 0.0004 0.0000
C 0.035 -2.463 4.762 0.0018 -0.0007 0.0006
C -1.035 -1.463 2.407 0.0002 0.0003 -0.0008
C -3.553 -0.689 2.378 -0.0071 -0.0033 0.0190
C -4.644 0.266 0.183 -0.0327 -0.0174 0.0945
C -3.061 0.314 -1.669 -0.0844 0.0837 -0.1970
C -0.698 -0.298 -2.028 0.0816 -0.0327 0.0258
C 0.860 -0.049 -4.385 -0.0071 0.0034 -0.0018
S 1.380 3.200 -5.338 -0.0007 -0.0004 0.0002
C 3.016 4.320 -2.575 0.0010 -0.0006 -0.0004
C 0.370 -1.246 0.172 0.0174 -0.0066 0.0050
H 3.741 -3.453 3.582 -0.0001 0.0000 0.0000
H 2.964 -4.061 6.920 -0.0001 0.0000 0.0000
H -1.238 -2.448 6.366 -0.0002 0.0000 0.0001
H -4.662 -0.839 4.090 0.0011 -0.0009 0.0020
H -6.599 0.857 0.194 0.0036 0.0009 -0.0070
H -4.055 1.245 -3.710 0.0276 -0.0254 0.0551
H -0.092 -0.917 -5.993 -0.0005 0.0002 0.0002
H 2.684 -0.980 -4.150 -0.0014 -0.0001 0.0016
H 4.788 3.305 -2.315 -0.0005 0.0003 0.0002
H 1.842 4.121 -0.900 -0.0001 0.0002 0.0003
H 3.422 6.309 -2.888 -0.0001 -0.0001 0.0000
H 2.332 -1.822 0.143 0.0013 -0.0011 0.0023